Calculated electron affinities of radicals (isolated molecules, 298.15 K, machine-learned potential, ±0.7 kcal/mol):

| radical | anion | electron affinity (kcal/mol) |
| --- | --- | --- |
| [NH]C(=O)CC(Cc1ccccc1)C(=O)NCC=O | [NH-]C(=O)CC(Cc1ccccc1)C(=O)NCC=O | 83.5 |
| NC(=O)[CH]C(Cc1ccccc1)C(=O)NCC=O | NC(=O)[CH-]C(Cc1ccccc1)C(=O)NCC=O | 55.3 |
| NC(=O)C[C](Cc1ccccc1)C(=O)NCC=O | NC(=O)C[C-](Cc1ccccc1)C(=O)NCC=O | 46.2 |
| NC(=O)CC(Cc1ccccc1)C(=O)[N]CC=O | NC(=O)CC(Cc1ccccc1)C(=O)[N-]CC=O | 83.8 |
| NC(=O)CC(Cc1ccccc1)C(=O)N[CH]C=O | NC(=O)CC(Cc1ccccc1)C(=O)N[CH-]C=O | 53.1 |